# Computed electron affinities of radicals (isolated molecules, 298.15 K, from a machine-learned potential, ±2 kJ/mol)

| radical | anion | electron affinity (kJ/mol) |
| --- | --- | --- |
| [CH2]C(=O)OC(C)CCC(N)=O | [CH2-]C(=O)OC(C)CCC(N)=O | 218 |
| CC(=O)OC(C)C[CH]C(N)=O | CC(=O)OC(C)C[CH-]C(N)=O | 163 |
| CC(=O)OC(C)CCC([NH])=O | CC(=O)OC(C)CCC([NH-])=O | 290 |
| [CH2]C(=O)OCC(N)CS | [CH2-]C(=O)OCC(N)CS | 193 |
| CC(=O)OCC(N)C[S] | CC(=O)OCC(N)C[S-] | 231 |
| C=Cc1cccc(OC[S])c1 | C=Cc1cccc(OC[S-])c1 | 250 |
| [O]CCc1nnco1 | [O-]CCc1nnco1 | 225 |